# Bond dissociation enthalpy by substituent, calculated (gas phase, 298.15 K, from a machine-learned potential, ±2 kJ/mol)

substituent,molecule,product,bond dissociation enthalpy (kJ/mol)
tert-butyl,CC(=O)CC(C)CC(C)(C)C,[CH2]C(CC(C)=O)CC(C)(C)C + [H],422
benzyl,CC(=O)CC(C)CCc1ccccc1,[CH2]C(CCc1ccccc1)CC(C)=O + [H],423
ethyl,CCCC(C)CC(C)=O,[CH2]C(CCC)CC(C)=O + [H],424
methyl,CCC(C)CC(C)=O,[CH2]C(CC)CC(C)=O + [H],425
cyclopropyl,CC(=O)CC(C)CC1CC1,[CH2]C(CC(C)=O)CC1CC1 + [H],425
acetamido,CC(=O)CC(C)CNC(C)=O,[CH2]C(CNC(C)=O)CC(C)=O + [H],425
amino,CC(=O)CC(C)CN,[CH2]C(CN)CC(C)=O + [H],425
aminomethyl,CC(=O)CC(C)CCN,[CH2]C(CCN)CC(C)=O + [H],426
dimethylamino,CC(=O)CC(C)CN(C)C,[CH2]C(CC(C)=O)CN(C)C + [H],426
carboxy,CC(=O)CC(C)CC(=O)O,[CH2]C(CC(C)=O)CC(=O)O + [H],426
carbamoyl,CC(=O)CC(C)CC(N)=O,[CH2]C(CC(C)=O)CC(N)=O + [H],426
methylthio,CSCC(C)CC(C)=O,[CH2]C(CSC)CC(C)=O + [H],426
vinyl,C=CCC(C)CC(C)=O,[CH2]C(CC=C)CC(C)=O + [H],426
methylsulfonyl,CC(=O)CC(C)CS(C)(=O)=O,[CH2]C(CC(C)=O)CS(C)(=O)=O + [H],427
mercapto,CC(=O)CC(C)CS,[CH2]C(CS)CC(C)=O + [H],427
bromo,CC(=O)CC(C)CBr,[CH2]C(CBr)CC(C)=O + [H],428
fluoro,CC(=O)CC(C)CF,[CH2]C(CF)CC(C)=O + [H],428
ethynyl,C#CCC(C)CC(C)=O,C#CCC([CH2])CC(C)=O + [H],429
nitro,CC(=O)CC(C)C[N+](=O)[O-],[CH2]C(CC(C)=O)C[N+](=O)[O-] + [H],429
hydroxymethyl,CC(=O)CC(C)CCO,[CH2]C(CCO)CC(C)=O + [H],431

substituent,molecule,product,bond dissociation enthalpy (kJ/mol)
methyl,CCC(=O)Nc1cccc(O)c1,CCC([NH])=O + Oc1c[c]ccc1,462
tert-butyl,CC(C)(C)CC(=O)Nc1cccc(O)c1,CC(C)(C)CC([NH])=O + Oc1c[c]ccc1,465
isopropyl,CC(C)CC(=O)Nc1cccc(O)c1,CC(C)CC([NH])=O + Oc1c[c]ccc1,465
benzyl,O=C(CCc1ccccc1)Nc1cccc(O)c1,[NH]C(=O)CCc1ccccc1 + Oc1c[c]ccc1,469
trifluoromethyl,O=C(CC(F)(F)F)Nc1cccc(O)c1,[NH]C(=O)CC(F)(F)F + Oc1c[c]ccc1,469
acetoxy,CC(=O)OCC(=O)Nc1cccc(O)c1,CC(=O)OCC([NH])=O + Oc1c[c]ccc1,470
phenyl,O=C(Cc1ccccc1)Nc1cccc(O)c1,[NH]C(=O)Cc1ccccc1 + Oc1c[c]ccc1,471
aminomethyl,NCCC(=O)Nc1cccc(O)c1,[NH]C(=O)CCN + Oc1c[c]ccc1,472
methylthio,CSCC(=O)Nc1cccc(O)c1,CSCC([NH])=O + Oc1c[c]ccc1,472
bromo,O=C(CBr)Nc1cccc(O)c1,[NH]C(=O)CBr + Oc1c[c]ccc1,474
amino,NCC(=O)Nc1cccc(O)c1,[NH]C(=O)CN + Oc1c[c]ccc1,474
carbamoyl,NC(=O)CC(=O)Nc1cccc(O)c1,[NH]C(=O)CC(N)=O + Oc1c[c]ccc1,475
acetamido,CC(=O)NCC(=O)Nc1cccc(O)c1,CC(=O)NCC([NH])=O + Oc1c[c]ccc1,475
carboxy,O=C(O)CC(=O)Nc1cccc(O)c1,[NH]C(=O)CC(=O)O + Oc1c[c]ccc1,476
nitro,O=C(C[N+](=O)[O-])Nc1cccc(O)c1,[NH]C(=O)C[N+](=O)[O-] + Oc1c[c]ccc1,476
ethynyl,C#CCC(=O)Nc1cccc(O)c1,C#CCC([NH])=O + Oc1c[c]ccc1,476
methylsulfonyl,CS(=O)(=O)CC(=O)Nc1cccc(O)c1,CS(=O)(=O)CC([NH])=O + Oc1c[c]ccc1,477
chloro,O=C(CCl)Nc1cccc(O)c1,[NH]C(=O)CCl + Oc1c[c]ccc1,477
methoxy,COCC(=O)Nc1cccc(O)c1,COCC([NH])=O + Oc1c[c]ccc1,481
dimethylamino,CN(C)CC(=O)Nc1cccc(O)c1,CN(C)CC([NH])=O + Oc1c[c]ccc1,484

substituent,molecule,product,bond dissociation enthalpy (kJ/mol)
H,NCCCBr,[CH2]N + [CH2]CBr,338
methyl,CC(Br)CCN,[CH2]C(C)Br + [CH2]N,338
methoxycarbonyl,COC(=O)C(Br)CCN,[CH2]C(Br)C(=O)OC + [CH2]N,340
methoxy,COC(Br)CCN,[CH2]C(Br)OC + [CH2]N,340
methoxymethyl,COCC(Br)CCN,[CH2]C(Br)COC + [CH2]N,341
carboxy,NCCC(Br)C(=O)O,[CH2]N + [CH2]C(Br)C(=O)O,342
propynyl,CC#CC(Br)CCN,[CH2]C(Br)C#CC + [CH2]N,342
cyclobutyl,NCCC(Br)C1CCC1,[CH2]N + [CH2]C(Br)C1CCC1,346